## Calculated conformers (gas phase, atoms numbered as in the SMILES, hydrogens last, ±0.4 kJ/mol)

### C=C[C@@H](OC(C)=O)C(=O)O

conformer: shape | relative energy (kJ/mol)
1: C1-C2-C3-O4 -2°; C2-C3-O4-C5 -170°; C3-O4-C5-C6 -175°; C2-C3-C8-O9 -108°; C3-C8-O10-H18 -179° | 0.00
2: C1-C2-C3-O4 130°; C2-C3-O4-C5 -175°; C3-O4-C5-C6 -174°; C2-C3-C8-O9 -94°; C3-C8-O10-H18 -177° | 0.94
3: C1-C2-C3-O4 1°; C2-C3-O4-C5 -171°; C3-O4-C5-C6 -178°; C2-C3-C8-O9 72°; C3-C8-O10-H18 180° | 2.99
4: C1-C2-C3-O4 130°; C2-C3-O4-C5 -177°; C3-O4-C5-C6 -179°; C2-C3-C8-O9 86°; C3-C8-O10-H18 179° | 4.74
5: C1-C2-C3-O4 105°; C2-C3-O4-C5 71°; C3-O4-C5-C6 -180°; C2-C3-C8-O9 24°; C3-C8-O10-H18 -179° | 9.49

### C=C[C@@H](OC(C)=O)C(C)=O

1: C1-C2-C3-O4 131°; C2-C3-O4-C5 -178°; C3-O4-C5-C6 -176°; C2-C3-C8-C9 90° | 0.00
2: C1-C2-C3-O4 -8°; C2-C3-O4-C5 -173°; C3-O4-C5-C6 -175°; C2-C3-C8-C9 80° | 3.59
3: C1-C2-C3-O4 -112°; C2-C3-O4-C5 -173°; C3-O4-C5-C6 -176°; C2-C3-C8-C9 88° | 5.61
4: C1-C2-C3-O4 116°; C2-C3-O4-C5 72°; C3-O4-C5-C6 175°; C2-C3-C8-C9 29° | 9.64
5: C1-C2-C3-O4 124°; C2-C3-O4-C5 -86°; C3-O4-C5-C6 178°; C2-C3-C8-C9 -91° | 10.34

### C=C[C@@H](OC(C)=O)C1CC1

1: C1-C2-C3-O4 1°; C2-C3-O4-C5 -143°; C3-O4-C5-C6 -179°; C2-C3-C8-C9 86° | 0.00
2: C1-C2-C3-O4 124°; C2-C3-O4-C5 -142°; C3-O4-C5-C6 180°; C2-C3-C8-C9 157° | 0.75
3: C1-C2-C3-O4 -133°; C2-C3-O4-C5 -141°; C3-O4-C5-C6 -178°; C2-C3-C8-C9 158° | 0.92
4: C1-C2-C3-O4 116°; C2-C3-O4-C5 -87°; C3-O4-C5-C6 177°; C2-C3-C8-C9 -84° | 3.59
5: C1-C2-C3-O4 -10°; C2-C3-O4-C5 -157°; C3-O4-C5-C6 -178°; C2-C3-C8-C9 22° | 4.53

### C=C[C@@H](OC(C)=O)[C@@H]1CO1

1: C1-C2-C3-O4 2°; C2-C3-O4-C5 -152°; C3-O4-C5-C6 180°; C2-C3-C8-C9 141° | 0.00
2: C1-C2-C3-O4 -135°; C2-C3-O4-C5 -150°; C3-O4-C5-C6 -179°; C2-C3-C8-C9 147° | 1.91
3: C1-C2-C3-O4 121°; C2-C3-O4-C5 -158°; C3-O4-C5-C6 180°; C2-C3-C8-C9 33° | 1.95
4: C1-C2-C3-O4 130°; C2-C3-O4-C5 -151°; C3-O4-C5-C6 180°; C2-C3-C8-C9 147° | 2.33
5: C1-C2-C3-O4 2°; C2-C3-O4-C5 -142°; C3-O4-C5-C6 -173°; C2-C3-C8-C9 -91° | 4.49

### C=C[C@@H](OC(C)=O)[C@H]1CO1

1: C1-C2-C3-O4 117°; C2-C3-O4-C5 -87°; C3-O4-C5-C6 178°; C2-C3-C8-C9 92° | 0.00
2: C1-C2-C3-O4 3°; C2-C3-O4-C5 -154°; C3-O4-C5-C6 178°; C2-C3-C8-C9 -30° | 1.20
3: C1-C2-C3-O4 124°; C2-C3-O4-C5 -149°; C3-O4-C5-C6 179°; C2-C3-C8-C9 -134° | 2.11
4: C1-C2-C3-O4 141°; C2-C3-O4-C5 -154°; C3-O4-C5-C6 177°; C2-C3-C8-C9 -12° | 4.90
5: C1-C2-C3-O4 113°; C2-C3-O4-C5 64°; C3-O4-C5-C6 180°; C2-C3-C8-C9 94° | 6.11

### C=C[C@@H](OC(C)=O)OC(=O)CC#CC

1: C1-C2-C3-O4 134°; C2-C3-O4-C5 -166°; C3-O4-C5-C6 -179°; C2-C3-O8-C9 96°; C3-O8-C9-O10 -6° | 0.00
2: C1-C2-C3-O4 133°; C2-C3-O4-C5 -165°; C3-O4-C5-C6 -179°; C2-C3-O8-C9 98°; C3-O8-C9-O10 -6° | 0.00
3: C1-C2-C3-O4 112°; C2-C3-O4-C5 -98°; C3-O4-C5-C6 -175°; C2-C3-O8-C9 166°; C3-O8-C9-O10 -1° | 0.02
4: C1-C2-C3-O4 131°; C2-C3-O4-C5 -165°; C3-O4-C5-C6 -178°; C2-C3-O8-C9 95°; C3-O8-C9-O10 -3° | 0.52
5: C1-C2-C3-O4 111°; C2-C3-O4-C5 -97°; C3-O4-C5-C6 -175°; C2-C3-O8-C9 164°; C3-O8-C9-O10 1° | 1.20